Conformers of C[C@@H]1CCC[C@@H]1Cc1ccccn1, calculated (isolated molecules, atoms numbered as in the SMILES, hydrogens last, ±0.4 kJ/mol)

conformer  shape                               energy above the lowest (kJ/mol)
1          C5-C6-C7-C8 178°; C6-C7-C8-C9 122°  0.00
2          C5-C6-C7-C8 65°; C6-C7-C8-C9 -109°  0.51
3          C5-C6-C7-C8 63°; C6-C7-C8-C9 79°    4.32
4          C5-C6-C7-C8 168°; C6-C7-C8-C9 137°  5.42
5          C5-C6-C7-C8 -52°; C6-C7-C8-C9 88°   8.03